**Isomers, calculated (isolated molecules, 298.15 K)**

C3H8N2O4S (±0.5 kcal/mol)

isomer,enthalpy above the lowest of these (kcal/mol)
NC(=O)CS(=O)(=O)NCO,0.0
CONC(=O)NS(C)(=O)=O,43.9
CCNS(=O)(=O)C[N+](=O)[O-],81.0

C4H4BrNS2 (±0.4 kcal/mol)

isomer,enthalpy above the lowest of these (kcal/mol)
CSc1nc(Br)cs1,0.0
CSc1csc(Br)n1,2.6

C5H8ClNO2 (±0.19 kcal/mol)

isomer,enthalpy above the lowest of these (kcal/mol)
N/C(O)=C/C(=O)CCCl,0.0
N/C(O)=C\C(=O)CCCl,5.8

C5H9F2NO (±0.19 kcal/mol)

isomer,enthalpy above the lowest of these (kcal/mol)
OCC[C@H]1N[C@@H]1C(F)F,0.0
OCC[C@H]1N[C@H]1C(F)F,0.7

C9H8N4O2S2 (±0.3 kcal/mol)

isomer,enthalpy above the lowest of these (kcal/mol)
NS(=O)(=O)c1snnc1/C=C/c1ccccn1,0.0
NS(=O)(=O)c1snnc1/C=C\c1ccccn1,3.3

C4H5ClF3N (±0.4 kcal/mol)

isomer,enthalpy above the lowest of these (kcal/mol)
N=C(CCCl)C(F)(F)F,0.0
FC(F)(F)C/N=C/CCl,4.4
FC(F)(F)[C@H]1N[C@@H]1CCl,14.6